## Bond strengths of NCc1ccc(S)o1, calculated (gas phase, 298.15 K, ±0.5 kcal/mol)

| bond | radicals formed | bond dissociation enthalpy (kcal/mol) |
| --- | --- | --- |
| C-N | amino radical ([NH2]) + [CH2]c1ccc(S)o1 | 69.9 |
| S-H | NCc1ccc([S])o1 + hydrogen atom ([H]) | 71.9 |
| C-H | N[CH]c1ccc(S)o1 + hydrogen atom ([H]) | 80.4 |
| C-S | NCc1cc[c]o1 + sulfanyl radical ([SH]) | 94.9 |
| N-H | [NH]Cc1ccc(S)o1 + hydrogen atom ([H]) | 101.3 |
| C-C | [CH2]N + Sc1cc[c]o1 | 104.6 |
| C-H | NCc1[c]cc(S)o1 + hydrogen atom ([H]) | 119.7 |
| C-H | NCc1c[c]c(S)o1 + hydrogen atom ([H]) | 120.1 |